**Molecules in contact (computed, isolated molecules, best geometry found, against the relaxed molecules far apart, machine-learned potential, ±0.4 kJ/mol)**

pair: interaction energy (kJ/mol)
CN(C)/C=C/[SiH3] with acetamide, CC(N)=O: -33
F[C@@H]1CS1 with fluorobenzene, Fc1ccccc1: -18